Reaction enthalpies from bond strengths (calculated, gas phase, 298.15 K, bond dissociation enthalpies in kJ/mol, ±1.8 kJ/mol):

O=CCC1CC1 + Cl (hydrogen chloride) -> O=CC(Cl)C1CC1 + [H][H] (hydrogen)
Broken: C-H in O=CCC1CC1 362.5, Cl-H in Cl (hydrogen chloride) 431.1
Formed: C-Cl in O=CC(Cl)C1CC1 294.3, H-H in [H][H] (hydrogen) 435.4
ΔH = 793.6 - 729.7 = 63.9 kJ/mol

O=CCC1CO1 + BrBr (bromine) -> Br (hydrogen bromide) + O=C(Br)CC1CO1
Broken: H-C in O=CCC1CO1 374.2, Br-Br in BrBr (bromine) 192.5
Formed: H-Br in Br (hydrogen bromide) 364.7, C-Br in O=C(Br)CC1CO1 290.1
ΔH = 566.7 - 654.8 = -88.1 kJ/mol

C#CC(=S)CCCl + [H][H] (hydrogen) -> Cl (hydrogen chloride) + C#CC(=S)CC
Broken: Cl-C in C#CC(=S)CCCl 352.1, H-H in [H][H] (hydrogen) 435.4
Formed: Cl-H in Cl (hydrogen chloride) 431.1, C-H in C#CC(=S)CC 426.8
ΔH = 787.5 - 857.9 = -70.4 kJ/mol